# Conformers, computed (gas phase, atoms numbered as in the SMILES, hydrogens last, ±0.4 kJ/mol)

## C#CO[C@@H]1C[C@](F)(OC(=O)c2cccc(B(O)O)n2)[C@H]1NO

conformer  shape                                                                                                                                                                  ΔE (kJ/mol)
1          C2-O3-C4-C5 52°; C5-C6-O8-C9 -159°; C6-O8-C9-O10 2°; O8-C9-C11-C12 178°; C14-C15-B16-O17 -180°; hydrogen bond O17-H···N19 2.24 Å; hydrogen bond N21-H···O10 2.23 Å     0.0
2          C2-O3-C4-C5 -173°; C5-C6-O8-C9 -162°; C6-O8-C9-O10 3°; O8-C9-C11-C12 -179°; C14-C15-B16-O17 -179°; hydrogen bond O17-H···N19 2.24 Å; hydrogen bond N21-H···O10 2.19 Å  3.1
3          C2-O3-C4-C5 -72°; C5-C6-O8-C9 55°; C6-O8-C9-O10 -1°; O8-C9-C11-C12 -179°; C14-C15-B16-O17 -2°; hydrogen bond O18-H···N19 2.24 Å                                        4.9
4          C2-O3-C4-C5 -70°; C5-C6-O8-C9 -166°; C6-O8-C9-O10 0°; O8-C9-C11-C12 -177°; C14-C15-B16-O17 0°; hydrogen bond O18-H···N19 2.25 Å                                        15.6

## C#CO[C@@H]1CCN1C(=O)O

conformer  shape                                                    ΔE (kJ/mol)
1          C2-O3-C4-C5 50°; C6-N7-C8-O9 -19°; N7-C8-O10-H17 178°    0.0
2          C2-O3-C4-C5 50°; C6-N7-C8-O9 155°; N7-C8-O10-H17 -178°   1.0
3          C2-O3-C4-C5 -76°; C6-N7-C8-O9 154°; N7-C8-O10-H17 -179°  6.5
4          C2-O3-C4-C5 -80°; C6-N7-C8-O9 8°; N7-C8-O10-H17 -180°    7.0
5          C2-O3-C4-C5 175°; C6-N7-C8-O9 151°; N7-C8-O10-H17 -179°  7.9

## C#COC[C@@H](OC)c1c[nH]nn1

conformer  shape                                                                     ΔE (kJ/mol)
1          C2-O3-C4-C5 69°; O3-C4-C5-O6 67°; C4-C5-O6-C7 -92°; C4-C5-C8-C9 -127°     0.0
2          C2-O3-C4-C5 -178°; O3-C4-C5-O6 -68°; C4-C5-O6-C7 -171°; C4-C5-C8-C9 -60°  0.6
3          C2-O3-C4-C5 -180°; O3-C4-C5-O6 73°; C4-C5-O6-C7 -85°; C4-C5-C8-C9 -127°   2.0
4          C2-O3-C4-C5 -176°; O3-C4-C5-O6 70°; C4-C5-O6-C7 -160°; C4-C5-C8-C9 -93°   2.1
5          C2-O3-C4-C5 94°; O3-C4-C5-O6 -70°; C4-C5-O6-C7 -171°; C4-C5-C8-C9 -61°    3.5

## C#COC[C@@]1(/N=C\c2ccnc(C)c2)[C@@H](CC)O[C@@H]2OCO[C@@H]21

conformer  shape                                                                                          ΔE (kJ/mol)
1          C2-O3-C4-C5 96°; O3-C4-C5-N6 75°; C4-C5-N6-C7 -106°; N6-C7-C8-C9 65°; C5-C15-C16-C17 -173°     0.0
2          C2-O3-C4-C5 99°; O3-C4-C5-N6 -48°; C4-C5-N6-C7 -79°; N6-C7-C8-C9 85°; C5-C15-C16-C17 -174°     4.9
3          C2-O3-C4-C5 98°; O3-C4-C5-N6 -49°; C4-C5-N6-C7 -78°; N6-C7-C8-C9 84°; C5-C15-C16-C17 -70°      8.2
4          C2-O3-C4-C5 -179°; O3-C4-C5-N6 172°; C4-C5-N6-C7 146°; N6-C7-C8-C9 -97°; C5-C15-C16-C17 -175°  9.3

## C#COC[C@]1(/N=C/c2ccnc(C)c2)[C@@H]2OCO[C@@H]2O[C@@H]1CC

conformer  shape                                                                                        ΔE (kJ/mol)
1          C2-O3-C4-C5 -176°; O3-C4-C5-N6 -69°; C4-C5-N6-C7 140°; N6-C7-C8-C9 2°; O20-C21-C22-C23 55°   0.0
2          C2-O3-C4-C5 -178°; O3-C4-C5-N6 -69°; C4-C5-N6-C7 79°; N6-C7-C8-C9 180°; O20-C21-C22-C23 53°  2.4
3          C2-O3-C4-C5 -179°; O3-C4-C5-N6 60°; C4-C5-N6-C7 9°; N6-C7-C8-C9 177°; O20-C21-C22-C23 56°    4.4
4          C2-O3-C4-C5 -177°; O3-C4-C5-N6 60°; C4-C5-N6-C7 9°; N6-C7-C8-C9 -2°; O20-C21-C22-C23 55°     4.6

## C#COC[C@@]1(S)CC[C@@H]1C

conformer  shape                                                    ΔE (kJ/mol)
1          C2-O3-C4-C5 180°; O3-C4-C5-S6 -177°; C4-C5-S6-H14 -67°   0.0
2          C2-O3-C4-C5 87°; O3-C4-C5-S6 63°; C4-C5-S6-H14 -62°      1.0
3          C2-O3-C4-C5 179°; O3-C4-C5-S6 66°; C4-C5-S6-H14 -50°     2.4
4          C2-O3-C4-C5 180°; O3-C4-C5-S6 -65°; C4-C5-S6-H14 62°     3.4
5          C2-O3-C4-C5 -180°; O3-C4-C5-S6 -180°; C4-C5-S6-H14 169°  9.3